## Conformers, calculated (gas phase, atoms numbered as in the SMILES, hydrogens last, machine-learned potential, ±0.4 kJ/mol)

### CC(=O)N[C@@H]1C=C[C@@H](CCl)C=C1

conformer: shape, relative energy (kJ/mol)
- 1: C1-C2-N4-C5 -174°; C2-N4-C5-C6 -151°; C7-C8-C9-Cl10 -64°, 0.0
- 2: C1-C2-N4-C5 -174°; C2-N4-C5-C6 -148°; C7-C8-C9-Cl10 63°, 3.5
- 3: C1-C2-N4-C5 13°; C2-N4-C5-C6 -146°; C7-C8-C9-Cl10 -64°, 13.2
- 4: C1-C2-N4-C5 -178°; C2-N4-C5-C6 63°; C7-C8-C9-Cl10 -64°, 14.4
- 5: C1-C2-N4-C5 15°; C2-N4-C5-C6 -146°; C7-C8-C9-Cl10 64°, 14.4

### C/N=C(/CSC)C(C)C

- 1: N2-C3-C4-S5 -112°; C3-C4-S5-C6 63°; N2-C3-C7-C8 -151°, 0.0
- 2: N2-C3-C4-S5 -92°; C3-C4-S5-C6 73°; N2-C3-C7-C8 -95°, 2.0
- 3: N2-C3-C4-S5 -95°; C3-C4-S5-C6 73°; N2-C3-C7-C8 -81°, 3.5
- 4: N2-C3-C4-S5 110°; C3-C4-S5-C6 -66°; N2-C3-C7-C8 68°, 6.1
- 5: N2-C3-C4-S5 114°; C3-C4-S5-C6 179°; N2-C3-C7-C8 -88°, 8.9

### C/N=C(\CSC)C(C)C

- 1: N2-C3-C4-S5 -111°; C3-C4-S5-C6 64°; N2-C3-C7-C8 -71°, 0.0
- 2: N2-C3-C4-S5 -70°; C3-C4-S5-C6 -57°; N2-C3-C7-C8 -103°, 2.1
- 3: N2-C3-C4-S5 -88°; C3-C4-S5-C6 -171°; N2-C3-C7-C8 -100°, 2.5
- 4: N2-C3-C4-S5 -83°; C3-C4-S5-C6 177°; N2-C3-C7-C8 -107°, 5.2
- 5: N2-C3-C4-S5 -112°; C3-C4-S5-C6 60°; N2-C3-C7-C8 -152°, 5.7

### Oc1cccc2ccc(Br)cc12

- 1: H13-O1-C2-C3 -1°, 0.0
- 2: H13-O1-C2-C3 179°, 6.4

### FC(F)(F)O[C@H]1CC[C@@H]2CNC[C@H]2SC1

- 1: F1-C2-O5-C6 177°; C2-O5-C6-C7 135°, 0.0
- 2: F1-C2-O5-C6 59°; C2-O5-C6-C7 131°, 0.5
- 3: F1-C2-O5-C6 -176°; C2-O5-C6-C7 99°, 3.1
- 4: F1-C2-O5-C6 57°; C2-O5-C6-C7 138°, 3.4
- 5: F1-C2-O5-C6 -78°; C2-O5-C6-C7 68°, 5.0

### FC(F)(F)O[C@H]1CC[C@@H]2CNC[C@@H]2SC1

- 1: F1-C2-O5-C6 -61°; C2-O5-C6-C7 118°, 0.0
- 2: F1-C2-O5-C6 -60°; C2-O5-C6-C7 120°, 3.3
- 3: F1-C2-O5-C6 -161°; C2-O5-C6-C7 167°, 4.9
- 4: F1-C2-O5-C6 178°; C2-O5-C6-C7 126°, 7.7
- 5: F1-C2-O5-C6 78°; C2-O5-C6-C7 -47°, 11.6